Calculated geometry (isolated molecules, Å, at the energy minimum)

NS(=O)(=O)c1ccccc1OC(=O)[C@H]1CCCN(C(F)(F)F)CC1, C14H17F3N2O4S:

41
NS(=O)(=O)c1ccccc1OC(=O)[C@H]1CCCN(C(F)(F)F)CC1 C14H17F3N2O4S
N 3.153 0.927 0.146
S 2.589 0.689 -1.361
O 3.539 1.284 -2.240
O 1.220 1.085 -1.362
C 2.642 -1.061 -1.656
C 3.829 -1.567 -2.188
C 3.976 -2.922 -2.442
C 2.926 -3.790 -2.171
C 1.737 -3.299 -1.652
C 1.592 -1.944 -1.391
O 0.332 -1.551 -0.966
C 0.197 -1.018 0.273
O 1.124 -0.898 1.033
C -1.241 -0.643 0.538
C -1.447 -0.417 2.037
C -2.695 0.383 2.408
C -2.478 1.898 2.383
N -2.311 2.516 1.071
C -3.490 2.948 0.477
F -4.117 3.852 1.241
F -4.424 1.973 0.263
F -3.262 3.499 -0.713
C -1.302 1.923 0.194
C -1.651 0.540 -0.364
H 4.153 0.796 0.202
H 2.633 0.396 0.836
H 4.624 -0.872 -2.419
H 4.901 -3.293 -2.859
H 3.025 -4.847 -2.371
H 0.900 -3.951 -1.448
H -1.829 -1.503 0.211
H -0.570 0.090 2.443
H -1.475 -1.392 2.525
H -3.546 0.111 1.782
H -2.970 0.129 3.434
H -3.308 2.398 2.877
H -1.579 2.127 2.960
H -1.124 2.610 -0.627
H -0.375 1.887 0.766
H -1.174 0.421 -1.334
H -2.725 0.486 -0.531

Rotational constants (GHz): 0.490, 0.117, 0.107

COCCC(=O)C(=O)CCCO, C8H14O4:

26
COCCC(=O)C(=O)CCCO C8H14O4
C -0.647 0.155 -2.638
O -0.902 0.452 -1.274
C -1.933 -0.347 -0.710
C -1.490 -1.800 -0.535
C -0.043 -1.834 -0.108
O 0.807 -2.484 -0.671
C 0.331 -0.971 1.099
O -0.471 -0.864 2.002
C 1.683 -0.317 1.077
C 1.746 0.946 1.922
C 0.766 2.017 1.455
O 0.907 2.315 0.076
H -1.561 0.260 -3.227
H 0.091 0.872 -2.985
H -0.249 -0.854 -2.762
H -2.830 -0.293 -1.333
H -2.151 0.099 0.256
H -2.104 -2.266 0.237
H -1.578 -2.380 -1.451
H 1.946 -0.105 0.041
H 2.405 -1.062 1.423
H 1.535 0.713 2.967
H 2.759 1.343 1.867
H -0.258 1.706 1.676
H 0.953 2.938 2.005
H 0.290 1.758 -0.411

Rotational constants (GHz): 1.154, 0.783, 0.612

CS(=O)(=O)c1ccc(C2CC2)cc1, C10H12O2S:

25
CS(=O)(=O)c1ccc(C2CC2)cc1 C10H12O2S
C 2.262 3.167 -0.892
S 0.523 3.231 -0.578
O -0.129 3.527 -1.820
O 0.323 4.065 0.571
C 0.125 1.576 -0.131
C -0.241 0.666 -1.118
C -0.540 -0.640 -0.761
C -0.479 -1.052 0.574
C -0.801 -2.439 0.981
C -0.468 -3.601 0.077
C -1.895 -3.205 0.279
C -0.117 -0.118 1.546
C 0.185 1.193 1.204
H 2.551 4.177 -1.175
H 2.450 2.473 -1.705
H 2.774 2.863 0.016
H -0.309 0.993 -2.146
H -0.832 -1.341 -1.533
H -0.702 -2.624 2.041
H -0.004 -3.365 -0.869
H -0.118 -4.508 0.544
H -2.402 -2.699 -0.529
H -2.521 -3.843 0.883
H -0.080 -0.421 2.584
H 0.444 1.923 1.958

Rotational constants (GHz): 2.161, 0.337, 0.320